Bonds broken and formed (calculated, isolated molecules, 298.15 K, bond dissociation enthalpies in kcal/mol, from a machine-learned potential, ±0.5 kcal/mol)

CC(C)c1cccnc1CCl + ammonia, N → Nc1cccnc1CCl + propane, CCC: ΔH 3.4 kcal/mol
  broken: C-C in CC(C)c1cccnc1CCl 101.4, N-H in ammonia, N 107.2
  formed: C-N in Nc1cccnc1CCl 106.8, C-H in propane, CCC 98.4